Heats of reaction, calculated (isolated molecules, 298.15 K, ±2 kJ/mol)

reaction	type	reaction enthalpy (kJ/mol)
methylamine, CN + Cc1c[nH]c(O)n1 = NCc1c[nH]c(O)n1 + methane, C	reverse of the exchange of groups with methane	-19
NCc1nc(O)[nH]c1Cl + hydrogen chloride, Cl = NCc1c[nH]c(O)n1 + chlorine, ClCl	reverse of the chlorination of the aromatic ring	109
C#CC(C)(CCl)CBr + hydrogen chloride, Cl = C#CC(C)(C)CBr + chlorine, ClCl	reverse of the chlorination of a saturated carbon	115
C#CC(C)CBr + ethane, CC = C#CC(C)(C)CBr + methane, C	reverse of the exchange of groups with methane	-21
C=C=CCCl + hydrogen bromide, Br = C=C=CCBr + hydrogen chloride, Cl	reverse of the exchange of bromine for chlorine	-11
C=C(O)CCBr = C=C=CCBr + water, O	reverse of the addition of water to the C=C bond	112
CP(C)CC1CC=CCC1 = C=CCP(C)C + 1,3-butadiene, C=CC=C	reverse of the Diels-Alder reaction with 1,3-butadiene	161
CP(C)CCCBr = C=CCP(C)C + hydrogen bromide, Br	reverse of the addition of hydrogen bromide to the C=C bond	67
CNC(=O)Nc1ncsn1 + water, O = O=C(O)Nc1ncsn1 + methylamine, CN	reverse of the condensation of the acid with methylamine	38
O=C(O)Nc1nsc([N+](=O)[O-])n1 + water, O = O=C(O)Nc1ncsn1 + nitric acid, O[N+](=O)[O-]	reverse of the nitration of the aromatic ring with nitric acid	78